## Conformers of CSC/C(=N\O)c1cccs1 (calculated, isolated molecules, atoms numbered as in the SMILES, hydrogens last, machine-learned potential, ±0.1 kcal/mol)

conformer	shape	ΔE (kcal/mol)
1	C1-S2-C3-C4 60°; S2-C3-C4-N5 -103°; C4-N5-O6-H17 -177°; C3-C4-C7-C8 -3°	0.00
2	C1-S2-C3-C4 63°; S2-C3-C4-N5 -103°; C4-N5-O6-H17 -177°; C3-C4-C7-C8 -174°	1.50